# Bond lengths and angles, computed (isolated molecules, atoms numbered as in the SMILES, hydrogens last)

## C[C@H]1C[C@H]1S(C)(=O)=O

bond: length (Å)
C1-C2: 1.506
C2-C3: 1.495
C3-C4: 1.508
C4-S5: 1.753
S5-C6: 1.765
S5=O7: 1.433
S5=O8: 1.436
C4-C2: 1.513

angle: value (degrees)
C1-C2-C3: 121.1
C1-C2-C4: 123.8
C3-C2-C4: 60.2
C2-C3-C4: 60.5
C3-C4-S5: 117.4
C3-C4-C2: 59.3
S5-C4-C2: 123.8
C4-S5-C6: 103.9
C4-S5-O7: 107.4
C4-S5-O8: 109.1
C6-S5-O7: 107.7
C6-S5-O8: 107.8
O7-S5-O8: 119.9

## FC(F)(F)Oc1ccnc(-c2ccc(Cl)cc2)n1

bond: length (Å)
F1-C2: 1.323
C2-F3: 1.323
C2-F4: 1.321
C2-O5: 1.365
O5-C6: 1.369
C6:C7: 1.390
C7:C8: 1.380
C8:N9: 1.337
N9:C10: 1.331
C10-C11: 1.477
C11:C12: 1.396
C12:C13: 1.388
C13:C14: 1.389
C14-Cl15: 1.729
C14:C16: 1.389
C16:C17: 1.387
C10:N18: 1.346
N18:C6: 1.308
C17:C11: 1.396

angle: value (degrees)
F1-C2-F3: 108.7
F1-C2-F4: 108.4
F1-C2-O5: 112.5
F3-C2-F4: 108.4
F3-C2-O5: 112.5
F4-C2-O5: 106.1
C2-O5-C6: 120.0
O5-C6-C7: 115.8
O5-C6-N18: 120.1
C7-C6-N18: 124.1
C6-C7-C8: 114.7
C7-C8-N9: 123.1
C8-N9-C10: 116.5
N9-C10-C11: 118.0